Vibrations, calculated (isolated molecules, harmonic)

CC(=O)NC/C=C/c1cccc(N)c1, C11H14N2O:

Harmonic vibrations (cm^-1): 18, 24, 39, 48, 83, 116, 142, 221, 237, 266, 286, 315, 336, 415, 441, 447, 449, 510, 536, 586, 609, 621, 639, 663, 700, 764, 788, 841, 862, 878, 892, 974, 980, 991, 1000, 1013, 1026, 1058, 1087, 1098, 1132, 1142, 1184, 1198, 1252, 1282, 1306, 1320, 1339, 1354, 1360, 1394, 1406, 1473, 1480, 1494, 1500, 1531, 1547, 1635, 1654, 1670, 1707, 1745, 3058, 3066, 3119, 3132, 3142, 3150, 3166, 3174, 3176, 3182, 3201, 3568, 3651, 3671
Zero-point energy: 146.6 kcal/mol
Entropy at 298.15 K (vibrations below 60 cm^-1 counted as 60): 504.5 J/(mol K)
Rotational constants (GHz): 1.435, 0.259, 0.234

CC(=O)NC/C=C/c1cccc(O)c1, C11H13NO2:

Harmonic vibrations (cm^-1): 19, 28, 41, 50, 83, 117, 142, 228, 239, 268, 312, 342, 348, 420, 438, 447, 458, 512, 535, 597, 617, 622, 663, 698, 764, 792, 839, 862, 871, 903, 977, 986, 992, 1000, 1014, 1027, 1060, 1090, 1100, 1140, 1175, 1196, 1205, 1252, 1282, 1303, 1321, 1344, 1354, 1363, 1396, 1407, 1472, 1480, 1492, 1494, 1539, 1547, 1646, 1656, 1708, 1746, 3058, 3065, 3118, 3136, 3140, 3152, 3166, 3174, 3181, 3197, 3214, 3652, 3843
Zero-point energy: 138.8 kcal/mol
Entropy at 298.15 K (vibrations below 60 cm^-1 counted as 60): 500.7 J/(mol K)
Rotational constants (GHz): 1.442, 0.260, 0.234

CC(=O)NC/C=C\c1cccc(O)c1, C11H13NO2:

Harmonic vibrations (cm^-1): 43, 49, 60, 97, 110, 141, 188, 225, 239, 322, 346, 396, 435, 456, 473, 488, 521, 541, 583, 607, 622, 642, 673, 714, 750, 766, 810, 897, 899, 923, 948, 983, 985, 996, 1007, 1019, 1062, 1089, 1095, 1107, 1173, 1191, 1241, 1254, 1280, 1294, 1296, 1345, 1378, 1386, 1410, 1442, 1479, 1488, 1496, 1510, 1539, 1565, 1643, 1657, 1682, 1721, 3043, 3058, 3137, 3146, 3146, 3149, 3164, 3180, 3195, 3210, 3256, 3646, 3705
Zero-point energy: 139.8 kcal/mol
Entropy at 298.15 K (vibrations below 60 cm^-1 counted as 60): 480.1 J/(mol K)
Rotational constants (GHz): 1.057, 0.516, 0.367

CC(=O)NC/C=C/c1cccc(OC(C)=O)c1, C13H15NO3:

Harmonic vibrations (cm^-1): 14, 21, 25, 40, 48, 55, 80, 88, 106, 133, 145, 233, 258, 275, 315, 323, 350, 422, 438, 446, 452, 510, 539, 579, 600, 617, 624, 654, 684, 700, 773, 801, 839, 861, 883, 910, 924, 982, 987, 994, 1001, 1017, 1027, 1036, 1058, 1071, 1091, 1107, 1140, 1175, 1186, 1244, 1252, 1271, 1288, 1304, 1321, 1344, 1358, 1394, 1407, 1409, 1472, 1480, 1480, 1484, 1488, 1494, 1522, 1548, 1631, 1658, 1707, 1747, 1823, 3058, 3065, 3068, 3119, 3135, 3143, 3144, 3148, 3168, 3179, 3184, 3200, 3205, 3222, 3654
Zero-point energy: 162.2 kcal/mol
Entropy at 298.15 K (vibrations below 60 cm^-1 counted as 60): 579.0 J/(mol K)
Rotational constants (GHz): 0.780, 0.176, 0.152